**Calculated conformers (isolated molecules, atoms numbered as in the SMILES, hydrogens last, ±0.1 kcal/mol)**

N#CCOC(=O)OCc1ccc(Cl)cc1

conformer: shape | relative energy (kcal/mol)
1: C2-C3-O4-C5 -79°; C3-O4-C5-O6 -2°; O4-C5-O7-C8 176°; C5-O7-C8-C9 -82°; O7-C8-C9-C10 -79° | 0.00
2: C2-C3-O4-C5 77°; C3-O4-C5-O6 2°; O4-C5-O7-C8 177°; C5-O7-C8-C9 -82°; O7-C8-C9-C10 -80° | 0.12
3: C2-C3-O4-C5 179°; C3-O4-C5-O6 0°; O4-C5-O7-C8 177°; C5-O7-C8-C9 -81°; O7-C8-C9-C10 103° | 0.44
4: C2-C3-O4-C5 79°; C3-O4-C5-O6 2°; O4-C5-O7-C8 180°; C5-O7-C8-C9 -179°; O7-C8-C9-C10 81° | 1.01
5: C2-C3-O4-C5 -78°; C3-O4-C5-O6 -2°; O4-C5-O7-C8 -179°; C5-O7-C8-C9 179°; O7-C8-C9-C10 125° | 1.08

N#CCOC(=O)OCc1ccc(F)cc1

1: C2-C3-O4-C5 -80°; C3-O4-C5-O6 -2°; O4-C5-O7-C8 176°; C5-O7-C8-C9 -82°; O7-C8-C9-C10 -79° | 0.00
2: C2-C3-O4-C5 -75°; C3-O4-C5-O6 -2°; O4-C5-O7-C8 -176°; C5-O7-C8-C9 84°; O7-C8-C9-C10 84° | 0.08
3: C2-C3-O4-C5 -178°; C3-O4-C5-O6 0°; O4-C5-O7-C8 -177°; C5-O7-C8-C9 81°; O7-C8-C9-C10 -103° | 0.43
4: C2-C3-O4-C5 -77°; C3-O4-C5-O6 -3°; O4-C5-O7-C8 -179°; C5-O7-C8-C9 176°; O7-C8-C9-C10 -85° | 1.00

N#CCOC(=O)OCc1ccncc1

1: C2-C3-O4-C5 -77°; C3-O4-C5-O6 -4°; O4-C5-O7-C8 177°; C5-O7-C8-C9 -82°; O7-C8-C9-C10 -75° | 0.00
2: C2-C3-O4-C5 76°; C3-O4-C5-O6 2°; O4-C5-O7-C8 177°; C5-O7-C8-C9 -85°; O7-C8-C9-C10 -85° | 0.20
3: C2-C3-O4-C5 -179°; C3-O4-C5-O6 0°; O4-C5-O7-C8 -177°; C5-O7-C8-C9 81°; O7-C8-C9-C10 -105° | 0.47
4: C2-C3-O4-C5 -180°; C3-O4-C5-O6 0°; O4-C5-O7-C8 177°; C5-O7-C8-C9 -79°; O7-C8-C9-C10 111° | 0.47
5: C2-C3-O4-C5 -79°; C3-O4-C5-O6 -2°; O4-C5-O7-C8 180°; C5-O7-C8-C9 177°; O7-C8-C9-C10 -11° | 0.54

N#Cc1ccc(COC(=O)OC[C@H]2CO2)cc1

1: C5-C6-C7-O8 -95°; C6-C7-O8-C9 84°; C7-O8-C9-O10 5°; O8-C9-O11-C12 168°; C9-O11-C12-C13 -90° | 0.00
2: C5-C6-C7-O8 -78°; C6-C7-O8-C9 -82°; C7-O8-C9-O10 -3°; O8-C9-O11-C12 180°; C9-O11-C12-C13 -79° | 0.04
3: C5-C6-C7-O8 -79°; C6-C7-O8-C9 -83°; C7-O8-C9-O10 -4°; O8-C9-O11-C12 178°; C9-O11-C12-C13 -87° | 0.06
4: C5-C6-C7-O8 107°; C6-C7-O8-C9 -80°; C7-O8-C9-O10 -4°; O8-C9-O11-C12 169°; C9-O11-C12-C13 -94° | 0.24
5: C5-C6-C7-O8 -78°; C6-C7-O8-C9 -81°; C7-O8-C9-O10 -4°; O8-C9-O11-C12 180°; C9-O11-C12-C13 177° | 0.27

N#Cc1ccc(COC(=O)OCCN)cc1

1: C5-C6-C7-O8 78°; C6-C7-O8-C9 82°; C7-O8-C9-O10 4°; O8-C9-O11-C12 -178°; C9-O11-C12-C13 -179° | 0.00
2: C5-C6-C7-O8 -76°; C6-C7-O8-C9 -83°; C7-O8-C9-O10 -3°; O8-C9-O11-C12 179°; C9-O11-C12-C13 175° | 0.25
3: C5-C6-C7-O8 -102°; C6-C7-O8-C9 82°; C7-O8-C9-O10 4°; O8-C9-O11-C12 179°; C9-O11-C12-C13 -83° | 0.88
4: C5-C6-C7-O8 101°; C6-C7-O8-C9 -82°; C7-O8-C9-O10 -3°; O8-C9-O11-C12 178°; C9-O11-C12-C13 -84° | 1.11
5: C5-C6-C7-O8 -97°; C6-C7-O8-C9 179°; C7-O8-C9-O10 0°; O8-C9-O11-C12 179°; C9-O11-C12-C13 -177° | 1.39

NC(=O)COC(=O)OCC=O

1: H12-N1-C2-O3 7°; N1-C2-C4-O5 -3°; C2-C4-O5-C6 84°; C4-O5-C6-O7 3°; O5-C6-O8-C9 163°; hydrogen bond N1-H···O11 2.29 Å | 0.00
2: H12-N1-C2-O3 -178°; N1-C2-C4-O5 -1°; C2-C4-O5-C6 178°; C4-O5-C6-O7 -1°; O5-C6-O8-C9 -174° | 1.47
3: H12-N1-C2-O3 171°; N1-C2-C4-O5 -5°; C2-C4-O5-C6 -96°; C4-O5-C6-O7 -2°; O5-C6-O8-C9 173° | 2.16
4: H12-N1-C2-O3 -167°; N1-C2-C4-O5 57°; C2-C4-O5-C6 -88°; C4-O5-C6-O7 6°; O5-C6-O8-C9 174°; hydrogen bond N1-H···O7 2.07 Å | 2.53
5: H12-N1-C2-O3 -2°; N1-C2-C4-O5 -2°; C2-C4-O5-C6 178°; C4-O5-C6-O7 0°; O5-C6-O8-C9 179° | 3.36